Reaction thermochemistry, calculated (isolated molecules, 298.15 K, ±0.019 to 0.05 eV):

reaction	type	ΔH (eV)	ΔG (eV)
c1ncc2cc(SCC3CCCCO3)cnc2n1 + ClCl = Clc1nc2ncncc2cc1SCC1CCCCO1 + Cl	chlorination of the aromatic ring	-1.313	-1.276
c1ncc2cc(SCC3CCCCO3)cnc2n1 + OO = O=S(CC1CCCCO1)c1cnc2ncncc2c1 + O	oxidation of the sulfur atom with hydrogen peroxide	-2.170	-2.108
CC(=O)Oc1ccc2ccc(C(C)C)nc2c1 + O[N+](=O)[O-] = CC(=O)Oc1cc2nc(C(C)C)ccc2cc1[N+](=O)[O-] + O	nitration of the aromatic ring with nitric acid	-1.142	-1.052
CC(=O)Oc1ccc2ccc(C(C)C)nc2c1 + ClCl = CC(C)c1ccc2ccc(OC(=O)CCl)cc2n1 + Cl	chlorination of a saturated carbon	-0.983	-0.940
C#CN1CCN([N+](=O)[O-])CC1 + ClCl = C#CN1CCN([N+](=O)[O-])C(Cl)C1 + Cl	chlorination of a saturated carbon	-1.291	-1.260
C#CN1CCN([N+](=O)[O-])CC1 + [H][H] = C=CN1CCN([N+](=O)[O-])CC1	hydrogenation of the C#C bond to C=C	-2.046	-1.644
FC1COC(S)(OCc2ccccc2)C1 + ClCl = FC1COC(S)(OCc2cccc(Cl)c2)C1 + Cl	chlorination of the aromatic ring	-1.245	-1.219
FC1COC(S)(OCc2ccccc2)C1 + ClCl = FC1CC(S)(OCc2ccccc2)OC1Cl + Cl	chlorination of a saturated carbon	-1.361	-1.333
CP(C)C1COCN1 + ClCl = CP(C)C1NCOC1Cl + Cl	chlorination of a saturated carbon	-1.491	-1.454
CP(C)C1COCN1 + ClCl = CP(CCl)C1COCN1 + Cl	chlorination of a saturated carbon	-1.185	-1.146
C=C(C)C(Br)CS(C)(=O)=O + Cl = C=C(C)C(Cl)CS(C)(=O)=O + Br	exchange of bromine for chlorine	0.104	0.099
C=C(C)C(Br)CS(C)(=O)=O + BrBr = CC(Br)(CBr)C(Br)CS(C)(=O)=O	addition of bromine to the C=C bond	-1.144	-0.616
NC(=O)c1cnc(F)cn1 + O[N+](=O)[O-] = NC(=O)c1ncc(F)nc1[N+](=O)[O-] + O	nitration of the aromatic ring with nitric acid	-0.817	-0.756
CCCNC(=O)CC + C = CC + CCCNC(C)=O	exchange of groups with methane	0.109	0.055
CCCNC(=O)CC + C = CCC + CCCNC=O	exchange of groups with methane	0.372	0.311
CP(C)C=CO + [H][H] = CP(C)CCO	hydrogenation of the C=C bond	-0.937	-0.568
CP(C)C=CO + Br = CP(C)C(Br)CO	addition of hydrogen bromide to the C=C bond	-0.468	0.000
CN(C)c1c(CN)cccc1C(N)=O + C = CN + Cc1cccc(C(N)=O)c1N(C)C	exchange of groups with methane	0.167	0.089
CN(C)c1c(CN)cccc1C(N)=O + ClCl = CN(CCl)c1c(CN)cccc1C(N)=O + Cl	chlorination of a saturated carbon	-1.508	-1.457
COc1ccc(S(C)(=O)=O)s1 + ClCl = COc1cc(Cl)c(S(C)(=O)=O)s1 + Cl	chlorination of the aromatic ring	-1.122	-1.091
COc1ccc(S(C)(=O)=O)s1 + O[N+](=O)[O-] = COc1sc(S(C)(=O)=O)cc1[N+](=O)[O-] + O	nitration of the aromatic ring with nitric acid	-1.061	-0.999
C#Cc1cccc(CC=O)c1 + C = C#Cc1cccc(C)c1 + CC=O	exchange of groups with methane	0.062	-0.047
C#Cc1cccc(CC=O)c1 + C#N = C#Cc1cccc(CC(O)C#N)c1	addition of hydrogen cyanide to the carbonyl group	-0.631	-0.121